## Isomers (computed, isolated molecules, 298.15 K)

### C9H10O2 (±0.02 eV)

| isomer | relative enthalpy (eV) |
| --- | --- |
| O=C(CCO)c1ccccc1 | 0.000 |
| O=CCCc1cccc(O)c1 | 0.133 |
| c1ccc([C@@H]2COCO2)cc1 | 0.696 |
| C=C(C)c1ccc(C(C)=O)o1 | 0.738 |
| O[C@@H]1C[C@H]1/C=C/c1ccco1 | 2.090 |
| C#CC(=O)/C=C/[C@@H](O)C(=C)C | 3.069 |
| CC#C/C=C/C(=O)C[C@@H]1CO1 | 3.319 |
| C#C[C@@H](/C=C/C(C)=O)OC=C | 3.413 |

### C7H12F3NO (±0.01 eV)

| isomer | relative enthalpy (eV) |
| --- | --- |
| C/N=C(/COC(F)(F)F)C(C)C | 0.000 |
| C/N=C(\COC(F)(F)F)C(C)C | 0.000 |